Geometry, computed (isolated molecules, Å, at the energy minimum)

**CNc1ccc(N(C)c2cc(SC)co2)cc1NN, C13H18N4OS**

Rotational constants (GHz): 0.538, 0.177, 0.155

37
C13H18N4OS
C 3.103 2.623 1.394
H -1.579 -3.295 1.077
H -3.292 -2.796 -2.753
H 3.723 3.375 1.844
N -3.008 -2.687 -0.691
C -2.312 -1.480 -0.525
C 3.329 1.344 1.010
C -0.444 3.248 -0.536
C 5.285 0.202 -0.491
O 1.807 2.974 1.136
N -1.569 -2.407 1.558
H 4.507 -0.343 -1.019
C -3.883 -2.809 -1.839
H 0.034 4.103 -0.069
H -2.893 -0.536 -2.354
H -4.397 -3.765 -1.785
H -0.952 -1.863 3.353
H 1.898 -0.108 0.029
C 2.095 0.864 0.444
C -1.568 0.718 -1.231
H -3.468 -2.956 0.168
C -0.839 -0.168 0.883
H -4.630 -2.011 -1.902
C 1.216 1.896 0.550
C -0.841 0.869 -0.063
H -0.106 3.180 -1.575
C -1.534 -1.338 0.650
N -0.618 -2.450 2.601
C -2.312 -0.449 -1.448
S 4.821 0.462 1.236
N -0.122 2.054 0.232
H -1.521 3.394 -0.520
H 5.475 1.153 -0.982
H 6.195 -0.393 -0.485
H -1.584 1.496 -1.979
H 0.270 -2.067 2.286
H -0.284 -0.034 1.800

**Clc1ccc([C@@H]2N[C@@H]2Br)cc1, C8H7BrClN**

Rotational constants (GHz): 1.519, 0.320, 0.292

18
C8H7BrClN
H -1.974 0.220 -2.979
H -1.822 0.773 1.229
Cl 2.472 1.021 3.442
H -0.311 1.427 3.078
C 1.078 -0.490 0.022
H 1.459 -1.030 -0.833
C -0.770 0.522 1.178
C 1.415 0.564 2.148
C -1.204 -0.518 -1.030
Br 0.282 1.281 -2.878
N -0.671 -1.324 -2.141
H -1.349 -1.987 -2.496
H -2.224 -0.709 -0.717
C 0.069 0.893 2.221
C 1.928 -0.128 1.059
C -1.080 0.030 -2.405
H 2.978 -0.378 1.028
C -0.275 -0.166 0.072

**COC(=O)[C@@H]1CCCN1, C6H11NO2**

Rotational constants (GHz): 3.744, 1.042, 0.950

20
C6H11NO2
H 0.202 -1.980 0.511
H -1.796 0.695 2.441
H -0.090 0.322 2.149
C -1.405 -1.280 1.551
H -0.683 1.673 0.170
H -2.481 -1.427 1.439
O 1.026 0.791 -1.725
C 0.882 -0.153 -0.786
H 2.334 1.896 -2.788
C -0.578 -0.425 -0.500
H -2.237 0.854 0.048
H -1.084 -0.508 -1.462
C 2.385 1.127 -2.027
N -0.729 -1.645 0.297
H -1.063 -1.922 2.360
C -1.103 0.200 1.763
H 2.888 1.498 -1.138
C -1.193 0.727 0.334
O 1.810 -0.697 -0.240
H 2.915 0.253 -2.396